Reaction thermochemistry (computed, isolated molecules, 298.15 K, ±1.8 to 4 kJ/mol)

reaction,heat of reaction (kJ/mol),Gibbs energy of reaction (kJ/mol)
CC(=N)OCF + [H][H] ⇌ CC(N)OCF,-71,-33
CC(=N)OCF + C ⇌ CC + N=COCF,38,36
CC(=N)OCF + ClCl ⇌ N=C(CCl)OCF + Cl,-110,-107
CC(=N)OCF + ClCl ⇌ CC(=N)OC(F)Cl + Cl,-127,-124
CC(=N)OCN + ClCl ⇌ CC(=N)OC(N)Cl + Cl,-123,-123
CC(=N)OCN + ClCl ⇌ N=C(CCl)OCN + Cl,-110,-107
CC(=N)OCN + [H][H] ⇌ CC(N)OCN,-44,-8
CC(=N)OCN + C ⇌ CC + N=COCN,42,38
CC(=N)OCN(C)C + ClCl ⇌ CC(=N)OC(Cl)N(C)C + Cl,-137,-134
CC(=N)OCN(C)C + ClCl ⇌ CC(=N)OCN(C)CCl + Cl,-131,-129
CC(=N)OCN(C)C + C ⇌ CC + CN(C)COC=N,36,34
CC(=N)OCN(C)C + [H][H] ⇌ CC(N)OCN(C)C,-55,-16
CC(=N)OCO + ClCl ⇌ N=C(CCl)OCO + Cl,-108,-105
CC(=N)OCO ⇌ CC(=N)OC=O + [H][H],62,23
CC(=N)OCO + C ⇌ CC + N=COCO,38,36
CC(=N)OCO + [H][H] ⇌ CC(N)OCO,-48,-12
CC(=N)OCOC(C)=O + ClCl ⇌ CC(=N)OC(Cl)OC(C)=O + Cl,-121,-117
CC(=N)OCOC(C)=O + [H][H] ⇌ CC(=O)OCOC(C)N,-61,-24
CC(=N)OCOC(C)=O + ClCl ⇌ CC(=O)OCOC(=N)CCl + Cl,-108,-105
CC(=N)OCOC(C)=O + C ⇌ CC + CC(=O)OCOC=N,38,36
CC(=N)OCOc1ccccc1 + C ⇌ CC + N=COCOc1ccccc1,38,35
CC(=N)OCOc1ccccc1 + ClCl ⇌ CC(=N)OC(Cl)Oc1ccccc1 + Cl,-124,-122
CC(=N)OCOc1ccccc1 + [H][H] ⇌ CC(N)OCOc1ccccc1,-70,-32
CC(=N)OCOc1ccccc1 + ClCl ⇌ CC(=N)OCOc1cccc(Cl)c1 + Cl,-124,-121
CC(=N)OCS(C)=O + C ⇌ CC + CS(=O)COC=N,39,37
CC(=N)OCS(C)=O + [H][H] ⇌ CC(N)OCS(C)=O,-60,-24
CC(=N)OCS(C)=O + ClCl ⇌ CC(=N)OC(Cl)S(C)=O + Cl,-121,-119
CC(=N)OCS(C)=O + ClCl ⇌ CC(=N)OCS(=O)CCl + Cl,-104,-100
CC(=N)OC[SiH3] + ClCl ⇌ CC(=N)OC([SiH3])Cl + Cl,-126,-120
CC(=N)OC[SiH3] + ClCl ⇌ N=C(CCl)OC[SiH3] + Cl,-108,-105
CC(=N)OC[SiH3] + C ⇌ CC + N=COC[SiH3],36,34
CC(=N)OC[SiH3] + [H][H] ⇌ CC(N)OC[SiH3],-56,-19
CC(=N)OCc1ccc(C#N)cc1 + O[N+](=O)[O-] ⇌ CC(=N)OCc1ccc(C#N)cc1[N+](=O)[O-] + O,-107,-99
CC(=N)OCc1ccc(C#N)cc1 + ClCl ⇌ CC(=N)OCc1ccc(C#N)c(Cl)c1 + Cl,-114,-111
CC(=N)OCc1ccc(C#N)cc1 + ClCl ⇌ CC(=N)OCc1ccc(C#N)cc1Cl + Cl,-119,-117
CC(=N)OCc1ccc(C#N)cc1 + O[N+](=O)[O-] ⇌ CC(=N)OCc1ccc(C#N)c([N+](=O)[O-])c1 + O,-100,-93
CC(=N)OCc1ccc(N)cc1 + O[N+](=O)[O-] ⇌ CC(=N)OCc1ccc(N)cc1[N+](=O)[O-] + O,-120,-113
CC(=N)OCc1ccc(N)cc1 + [H][H] ⇌ CC(N)OCc1ccc(N)cc1,-55,-18
CC(=N)OCc1ccc(N)cc1 + O[N+](=O)[O-] ⇌ CC(=N)OCc1ccc(N)c([N+](=O)[O-])c1 + O,-138,-130
CC(=N)OCc1ccc(N)cc1 + ClCl ⇌ CC(=N)OCc1ccc(N)cc1Cl + Cl,-125,-122
CC(=N)OCc1ccc([N+](=O)[O-])cc1 + ClCl ⇌ CC(=N)OCc1ccc([N+](=O)[O-])c(Cl)c1 + Cl,-93,-90
CC(=N)OCc1ccc([N+](=O)[O-])cc1 + ClCl ⇌ CC(=N)OC(Cl)c1ccc([N+](=O)[O-])cc1 + Cl,-123,-121
CC(=N)OCc1ccc([N+](=O)[O-])cc1 + C ⇌ COC(C)=N + Cc1ccc([N+](=O)[O-])cc1,15,1
CC(=N)OCc1ccc([N+](=O)[O-])cc1 + O[N+](=O)[O-] ⇌ CC(=N)OCc1ccc([N+](=O)[O-])cc1[N+](=O)[O-] + O,-107,-99
CC(=N)OCc1ccccc1 + O[N+](=O)[O-] ⇌ CC(=N)OCc1ccc([N+](=O)[O-])cc1 + O,-130,-123
CC(=N)OCc1ccccc1 + ClCl ⇌ CC(=N)OCc1ccc(Cl)cc1 + Cl,-124,-122
CC(=N)OCc1ccccc1 + O[N+](=O)[O-] ⇌ CC(=N)OCc1cccc([N+](=O)[O-])c1 + O,-130,-123
CC(=N)OCc1ccccc1 + ClCl ⇌ N=C(CCl)OCc1ccccc1 + Cl,-96,-92